## Deprotonation enthalpies of N#Cc1nc(C=O)c[nH]1 (calculated, isolated molecules, 298.15 K, from a machine-learned potential, ±2 kJ/mol)

ion formed          atom  deprotonation enthalpy (kJ/mol)
N#Cc1nc(C=O)c[n-]1  N     1325